Calculated enthalpies of isomers of C8H16N2O (gas phase, 298.15 K, from a machine-learned potential, ±0.2 kcal/mol)

isomer	enthalpy above the lowest of these (kcal/mol)
OCCN1CCCC[C@H]2N[C@@H]21	15.8
OCCN1CCCC[C@H]2N[C@H]21	0.0